Calculated acidities of CC1C(N(C)CCC(=O)c2cccs2)CCCC1(C)[N+](=O)[O-] (isolated molecules, 298.15 K, ±0.7 kcal/mol)

ion formed: atom; deprotonation enthalpy (kcal/mol)
- CC1C(N(C)C[CH-]C(=O)c2cccs2)CCCC1(C)[N+](=O)[O-]: C; 353.5